# Bond dissociation enthalpy by substituent, calculated (isolated molecules, 298.15 K, from a machine-learned potential, ±2 kJ/mol)

substituent: molecule; product; bond dissociation enthalpy (kJ/mol)
methoxymethyl: COCCC([SiH3])(OC)OC; [CH2]OC([SiH3])(CCOC)OC + [H]; 397.1
H: COC(C)([SiH3])OC; [CH2]OC(C)([SiH3])OC + [H]; 400.9
cyclobutyl: COC([SiH3])(CC1CCC1)OC; [CH2]OC([SiH3])(CC1CCC1)OC + [H]; 401.0
2-hydroxyethyl: COC([SiH3])(CCCO)OC; [CH2]OC([SiH3])(CCCO)OC + [H]; 402.8
methoxycarbonyl: COC(=O)CC([SiH3])(OC)OC; [CH2]OC([SiH3])(CC(=O)OC)OC + [H]; 402.9
cyano: COC([SiH3])(CC#N)OC; [CH2]OC([SiH3])(CC#N)OC + [H]; 408.1

bromo: C=Cc1cccc(C(=O)NCBr)c1; C=Cc1cccc([C]=O)c1 + [NH]CBr; 401.8
ethyl: C=Cc1cccc(C(=O)NCCC)c1; C=Cc1cccc([C]=O)c1 + CCC[NH]; 402.9
isopropyl: C=Cc1cccc(C(=O)NCC(C)C)c1; C=Cc1cccc([C]=O)c1 + CC(C)C[NH]; 403.5
methoxy: C=Cc1cccc(C(=O)NCOC)c1; C=Cc1cccc([C]=O)c1 + COC[NH]; 404.6
phenyl: C=Cc1cccc(C(=O)NCc2ccccc2)c1; C=Cc1cccc([C]=O)c1 + [NH]Cc1ccccc1; 405.4
aminomethyl: C=Cc1cccc(C(=O)NCCN)c1; C=Cc1cccc([C]=O)c1 + [NH]CCN; 406.5
hydroxy: C=Cc1cccc(C(=O)NCO)c1; C=Cc1cccc([C]=O)c1 + [NH]CO; 408.7
acetoxy: C=Cc1cccc(C(=O)NCOC(C)=O)c1; C=Cc1cccc([C]=O)c1 + CC(=O)OC[NH]; 412.3